# Reaction enthalpies from bond strengths (calculated, isolated molecules, 298.15 K, bond dissociation enthalpies in kJ/mol, from a machine-learned potential, ±3 kJ/mol)

N#Cc1ccc(C2CCC2CCl)cc1 + Br -> N#Cc1ccc(Br)cc1 + ClCC1CCC1: ΔH 44 kJ/mol
  broken: C-C in N#Cc1ccc(C2CCC2CCl)cc1 441, Br-H in Br 365
  formed: C-Br in N#Cc1ccc(Br)cc1 342, C-H in ClCC1CCC1 420